Heats of reaction (calculated, gas phase, 298.15 K, machine-learned potential, ±0.9 kcal/mol)

reaction: type | heat of reaction (kcal/mol)
CC(CCO)OC(=O)Cc1cccs1 + nitric acid, O[N+](=O)[O-] = CC(CCO)OC(=O)Cc1cc([N+](=O)[O-])cs1 + water, O: nitration of the aromatic ring with nitric acid | -25.9
CC(CCc1ccccc1)OC(=O)CBr + chlorine, ClCl = CC(CCc1ccccc1)OC(=O)C(Cl)Br + hydrogen chloride, Cl: chlorination of a saturated carbon | -23.6
CC(CCl)OC(=O)CN + water, O = CC(CO)OC(=O)CN + hydrogen chloride, Cl: exchange of chlorine for hydroxyl | 4.5
CC(CCl)OC(=O)COc1ccccc1 + chlorine, ClCl = CC(OC(=O)COc1ccccc1)C(Cl)Cl + hydrogen chloride, Cl: chlorination of a saturated carbon | -26.8
CC(CN(C)C)OC(=O)CB(O)O + water, O = CC(O)CN(C)C + O=C(O)CB(O)O: hydrolysis of the C(=O)-O bond | 2.2
CC(CN(C)C)OC(=O)CCF + chlorine, ClCl = CC(CN(C)C)OC(=O)C(Cl)CF + hydrogen chloride, Cl: chlorination of a saturated carbon | -26.0
CC(CN)OC(=O)CP(C)C + chlorine, ClCl = CC(OC(=O)CP(C)C)C(N)Cl + hydrogen chloride, Cl: chlorination of a saturated carbon | -34.9
CC(CN)OC(=O)Cc1ccncc1 + chlorine, ClCl = CC(CN)OC(=O)C(Cl)c1ccncc1 + hydrogen chloride, Cl: chlorination of a saturated carbon | -24.2
CC(CO)OC(=O)CCC(=O)O + chlorine, ClCl = CC(CO)OC(=O)CC(Cl)C(=O)O + hydrogen chloride, Cl: chlorination of a saturated carbon | -22.4
CC(COc1ccccc1)OC(=O)CB(O)O + methane, C = CC(COc1ccccc1)OC=O + CCB(O)O: exchange of groups with methane | 16.4
CC(COc1ccccc1)OC(=O)CC(F)(F)F + methane, C = CC(COc1ccccc1)OC=O + CCC(F)(F)F: exchange of groups with methane | 4.9
CC(COc1ccccc1)OC(=O)CCCO + chlorine, ClCl = CC(COc1ccccc1)OC(=O)C(Cl)CCO + hydrogen chloride, Cl: chlorination of a saturated carbon | -24.7